**Calculated electron affinities of radicals (gas phase, 298.15 K, from a machine-learned potential, ±0.02 eV)**

radical,anion,electron affinity (eV)
CCCCC(C)[S],CCCCC(C)[S-],2.128
COC(=O)[C](C)CCBr,COC(=O)[C-](C)CCBr,1.823
COC(=O)[C](C)CCC#N,COC(=O)[C-](C)CCC#N,1.863
COC(=O)C(C)C[CH]C#N,COC(=O)C(C)C[CH-]C#N,1.628
COC(=O)[C](C)CCC(=O)O,COC(=O)[C-](C)CCC(=O)O,2.229
COC(=O)C(C)C[CH]C(=O)O,COC(=O)C(C)C[CH-]C(=O)O,1.909
COC(=O)C(C)CCC([O])=O,COC(=O)C(C)CCC(=O)[O-],3.498
COC(=O)[C](C)CCC(C)=O,COC(=O)[C-](C)CCC(C)=O,1.617
COC(=O)C(C)C[CH]C(C)=O,COC(=O)C(C)C[CH-]C(C)=O,1.887
[CH2]C(=O)CCC(C)C(=O)OC,[CH2-]C(=O)CCC(C)C(=O)OC,2.028
COC(=O)[C](C)CCC(C)C,COC(=O)[C-](C)CCC(C)C,1.463
COC(=O)[C](C)CCCl,COC(=O)[C-](C)CCCl,1.792